Conformers of C1CCCC(O[C@@H]2CCC[C@@H]3CCCC[C@@H]3C2)CC1 (calculated, gas phase, atoms numbered as in the SMILES, hydrogens last, ±0.4 kJ/mol)

conformer,shape,ΔE (kJ/mol)
1,C4-C5-O6-C7 153°; C5-O6-C7-C8 -88°; C10 on C11 equatorial; C17 on C16 axial,0.00
2,C4-C5-O6-C7 74°; C5-O6-C7-C8 -152°; C10 on C11 equatorial; C17 on C16 axial,2.15
3,C4-C5-O6-C7 173°; C5-O6-C7-C8 -52°; C10 on C11 equatorial; C17 on C16 axial,4.72
4,C4-C5-O6-C7 80°; C5-O6-C7-C8 -148°; C10 on C11 axial; C17 on C16 equatorial,5.49
5,C4-C5-O6-C7 -146°; C5-O6-C7-C8 -154°; C10 on C11 equatorial; C17 on C16 axial,6.45